## Calculated electron affinities of radicals (gas phase, 298.15 K, machine-learned potential, ±0.5 kcal/mol)

| radical | anion | electron affinity (kcal/mol) |
| --- | --- | --- |
| CC(C)(C)C[NH] | CC(C)(C)C[NH-] | 18.1 |
| O=CN1CC[N]CC1 | O=CN1CC[N-]CC1 | 30.5 |
| [O]C(=O)c1ccon1 | O=C([O-])c1ccon1 | 90.3 |